**Computed reaction enthalpies from bond strengths (gas phase, 298.15 K, bond dissociation enthalpies in kcal/mol, from a machine-learned potential, ±0.5 kcal/mol)**

O=C(O)CCP + chloromethane, CCl -> COC(=O)CCP + hydrogen chloride, Cl
Broken: O-H in O=C(O)CCP 110.0, C-Cl in chloromethane, CCl 83.6
Formed: O-C in COC(=O)CCP 88.0, H-Cl in hydrogen chloride, Cl 103.0
ΔH = 193.6 - 191.0 = 2.6 kcal/mol